## Conformers, computed (isolated molecules, atoms numbered as in the SMILES, hydrogens last, machine-learned potential, ±0.1 kcal/mol)

### CC(C)CNCC=O

| conformer | shape | ΔE (kcal/mol) |
| --- | --- | --- |
| 1 | C1-C2-C4-N5 177°; C2-C4-N5-C6 -176°; C4-N5-C6-C7 75°; N5-C6-C7-O8 8° | 0.00 |
| 2 | C1-C2-C4-N5 -173°; C2-C4-N5-C6 -178°; C4-N5-C6-C7 75°; N5-C6-C7-O8 8° | 0.06 |
| 3 | C1-C2-C4-N5 -173°; C2-C4-N5-C6 83°; C4-N5-C6-C7 75°; N5-C6-C7-O8 7° | 0.52 |
| 4 | C1-C2-C4-N5 -63°; C2-C4-N5-C6 177°; C4-N5-C6-C7 159°; N5-C6-C7-O8 -12° | 0.63 |
| 5 | C1-C2-C4-N5 -67°; C2-C4-N5-C6 -66°; C4-N5-C6-C7 98°; N5-C6-C7-O8 6° | 0.93 |

### C/N=C(/COC)[C@H]1CO1

| conformer | shape | ΔE (kcal/mol) |
| --- | --- | --- |
| 1 | N2-C3-C4-O5 -114°; C3-C4-O5-C6 -171°; N2-C3-C7-C8 124° | 0.00 |
| 2 | N2-C3-C4-O5 123°; C3-C4-O5-C6 168°; N2-C3-C7-C8 78° | 1.01 |
| 3 | N2-C3-C4-O5 112°; C3-C4-O5-C6 -69°; N2-C3-C7-C8 -120° | 1.19 |
| 4 | N2-C3-C4-O5 -137°; C3-C4-O5-C6 -177°; N2-C3-C7-C8 -116° | 1.22 |
| 5 | N2-C3-C4-O5 119°; C3-C4-O5-C6 -70°; N2-C3-C7-C8 77° | 1.30 |

### C/N=C(\COC)[C@H]1CO1

| conformer | shape | ΔE (kcal/mol) |
| --- | --- | --- |
| 1 | N2-C3-C4-O5 -102°; C3-C4-O5-C6 72°; N2-C3-C7-C8 152° | 0.00 |
| 2 | N2-C3-C4-O5 -55°; C3-C4-O5-C6 -66°; N2-C3-C7-C8 31° | 1.87 |
| 3 | N2-C3-C4-O5 65°; C3-C4-O5-C6 180°; N2-C3-C7-C8 41° | 2.30 |
| 4 | N2-C3-C4-O5 127°; C3-C4-O5-C6 -72°; N2-C3-C7-C8 26° | 2.54 |

### CC#C[C@H]1N[C@H]1SC

| conformer | shape | ΔE (kcal/mol) |
| --- | --- | --- |
| 1 | N5-C6-S7-C8 -86° | 0.00 |
| 2 | N5-C6-S7-C8 146° | 0.63 |
| 3 | N5-C6-S7-C8 -71° | 2.15 |
| 4 | N5-C6-S7-C8 150° | 2.23 |

### Nc1ccc(C(=S)Cc2ccco2)cc1

| conformer | shape | ΔE (kcal/mol) |
| --- | --- | --- |
| 1 | H16-N1-C2-C3 159°; C4-C5-C6-S7 -5°; C5-C6-C8-C9 74°; C6-C8-C9-C10 43° | 0.00 |
| 2 | H16-N1-C2-C3 159°; C4-C5-C6-S7 -179°; C5-C6-C8-C9 -72°; C6-C8-C9-C10 -49° | 0.02 |
| 3 | H16-N1-C2-C3 160°; C4-C5-C6-S7 1°; C5-C6-C8-C9 -71°; C6-C8-C9-C10 -44° | 0.02 |
| 4 | H16-N1-C2-C3 23°; C4-C5-C6-S7 -177°; C5-C6-C8-C9 -86°; C6-C8-C9-C10 -93° | 0.58 |

### O=CC(=O)C1CCC1

| conformer | shape | ΔE (kcal/mol) |
| --- | --- | --- |
| 1 | O1-C2-C3-O4 180°; C2-C3-C5-C6 178° | 0.00 |
| 2 | O1-C2-C3-O4 -180°; C2-C3-C5-C6 -180° | 0.30 |
| 3 | O1-C2-C3-O4 -179°; C2-C3-C5-C6 53° | 1.60 |